## Bond dissociation enthalpy by substituent (computed, gas phase, 298.15 K, ±2 kJ/mol)

substituent     molecule              product                        bond dissociation enthalpy (kJ/mol)
methylsulfinyl  CS(=O)CCc1ccc(N)cc1   CS(=O)C[CH]c1ccc(N)cc1 + [H]   360
H               CCc1ccc(N)cc1         C[CH]c1ccc(N)cc1 + [H]         362
aminomethyl     NCCCc1ccc(N)cc1       NCC[CH]c1ccc(N)cc1 + [H]       363
carboxy         Nc1ccc(CCC(=O)O)cc1   Nc1ccc([CH]CC(=O)O)cc1 + [H]   366
oxiranyl        Nc1ccc(CCC2CO2)cc1    Nc1ccc([CH]CC2CO2)cc1 + [H]    367
acetoxy         CC(=O)OCCc1ccc(N)cc1  CC(=O)OC[CH]c1ccc(N)cc1 + [H]  368
hydroxy         Nc1ccc(CCO)cc1        Nc1ccc([CH]CO)cc1 + [H]        373